Tautomeric equilibria, computed (isolated molecules, 298.15 K, ±0.4 to 0.8 kcal/mol)

tautomer A: tautomer B; ΔH (A to B) (kcal/mol); ΔG (A to B) (kcal/mol); B at equilibrium (%)
- CC(=O)CC(N)COC(C)=O: CC(=O)OCC(N)C=C(C)O; 7.5; 8.5; <1
- CC(=O)CC(N)COC(C)=O: C=C(O)OCC(N)CC(C)=O; 27.7; 29.7; <1
- CC(=O)CC(N)COC(C)=O: C=C(O)CC(N)COC(C)=O; 10.1; 11.5; <1
- CC(=O)CC(N)COC(C)=O: C=C(O)OCC(N)C=C(C)O; 32.1; 33.9; <1
- C=CC=NC[N+](=O)[O-]: C=CC=NC=[N+]([O-])O; 5.5; 6.2; <1
- Cc1ncccc1S(C)(=O)=O: C=C1NC=CC=C1S(C)(=O)=O; 20.4; 20.8; <1
- COC(=O)CC(=O)OC(C)Cc1ccc(F)cc1: COC(O)=CC(=O)OC(C)Cc1ccc(F)cc1; 9.8; 10.3; <1
- COC(=O)CC(=O)OC(C)Cc1ccc(F)cc1: COC(=O)C=C(O)OC(C)Cc1ccc(F)cc1; 9.2; 10.0; <1
- CCOC1(C(N)=O)CCCCCN1: CCOC1(C(=N)O)CCCCCN1; 13.9; 14.0; <1
- CNc1ncnc(S)n1: CN=c1ncnc(S)[nH]1; 18.7; 18.4; <1
- CNc1ncnc(S)n1: CNc1ncnc(=S)[nH]1; 8.1; 8.5; <1
- CNc1ncnc(S)n1: CN=c1[nH]cnc(=S)[nH]1; 14.4; 14.9; <1